Relaxed molecules, calculated positions (nm). Atoms in the order of the SMILES, hydrogens last

# C=CO[C@@H](/C=C/N(C)C)OC(C)=O

28
C=CO[C@@H](/C=C/N(C)C)OC(C)=O
C 0.3410 0.1511 0.0661
C 0.2996 0.0570 0.1509
O 0.1799 -0.0079 0.1527
C 0.0879 0.0269 0.0536
C -0.0202 -0.0739 0.0499
C -0.0676 -0.1157 -0.0687
N -0.1745 -0.1993 -0.0904
C -0.2310 -0.2653 0.0249
C -0.1697 -0.2799 -0.2106
O 0.0356 0.1564 0.0925
C 0.0107 0.2435 -0.0067
C -0.0434 0.3721 0.0481
O 0.0301 0.2204 -0.1236
H 0.4409 0.1897 0.0785
H 0.2809 0.1906 -0.0144
H 0.3622 0.0206 0.2310
H 0.1363 0.0381 -0.0432
H -0.0606 -0.1059 0.1448
H -0.0218 -0.0785 -0.1596
H -0.3193 -0.3209 -0.0057
H -0.1599 -0.3346 0.0717
H -0.2607 -0.1914 0.0991
H -0.1046 -0.3675 -0.1995
H -0.1326 -0.2196 -0.2932
H -0.2700 -0.3143 -0.2354
H -0.0623 0.4410 -0.0336
H -0.1353 0.3525 0.1029
H 0.0283 0.4148 0.1178

# C#CC[C@@H]1N[C@@H]1F

13
C#CC[C@@H]1N[C@@H]1F
C -0.2411 -0.1480 0.0622
C -0.1432 -0.1149 0.0004
C -0.0246 -0.0712 -0.0731
C 0.0203 0.0657 -0.0287
N 0.1597 0.1004 -0.0644
C 0.1249 0.0811 0.0731
F 0.1789 -0.0295 0.1305
H -0.3270 -0.1787 0.1165
H 0.0570 -0.1418 -0.0579
H -0.0462 -0.0691 -0.1799
H -0.0547 0.1436 -0.0340
H 0.1712 0.1984 -0.0867
H 0.1250 0.1643 0.1419

# OCCc1ccc(C(F)(F)F)[nH]1

20
OCCc1ccc(C(F)(F)F)[nH]1
O 0.0095 0.1694 0.2026
C 0.1428 0.1264 0.1744
C 0.1585 0.1224 0.0236
C 0.0751 0.0175 -0.0420
C 0.1081 -0.0798 -0.1338
C -0.0101 -0.1519 -0.1646
C -0.1109 -0.0960 -0.0903
C -0.2539 -0.1318 -0.0811
F -0.3345 -0.0289 -0.1126
F -0.2835 -0.2327 -0.1629
F -0.2893 -0.1690 0.0433
N -0.0587 0.0068 -0.0167
H -0.0038 0.1678 0.2975
H 0.2147 0.1965 0.2171
H 0.1606 0.0273 0.2167
H 0.2630 0.1034 -0.0006
H 0.1334 0.2212 -0.0156
H 0.2063 -0.0965 -0.1747
H -0.0211 -0.2345 -0.2327
H -0.1062 0.0625 0.0524